**Reaction enthalpies from bond strengths (calculated, gas phase, 298.15 K, bond dissociation enthalpies in kJ/mol, from a machine-learned potential, ±2 kJ/mol)**

CC(C)(C)C(C)(C)CC=O + S → O=CS + CC(C)(C)C(C)(C)C; broken C-C in CC(C)(C)C(C)(C)CC=O 341.9, S-H in S 380.5; formed C-S in O=CS 309.2, C-H in CC(C)(C)C(C)(C)C 424.5; ΔH 722.4 - 733.7 = -11.3 kJ/mol